Calculated bond strengths of CC(O)c1nc(F)ns1 (gas phase, 298.15 K, ±0.5 kcal/mol)

bond,radicals formed,bond dissociation enthalpy (kcal/mol)
C-C,[CH3] (methyl radical) + O[CH]c1nc(F)ns1,72.0
C-H,C[C](O)c1nc(F)ns1 + [H] (hydrogen atom),80.1
C-O,C[CH]c1nc(F)ns1 + [OH] (hydroxyl radical),82.1
C-H,[CH2]C(O)c1nc(F)ns1 + [H] (hydrogen atom),103.1
C-C,C[CH]O + Fc1n[c]sn1,103.6
O-H,CC([O])c1nc(F)ns1 + [H] (hydrogen atom),107.0
C-F,CC(O)c1n[c]ns1 + [F] (fluorine atom),128.6